**Conformers (computed, gas phase, atoms numbered as in the SMILES, hydrogens last, ±0.4 kJ/mol)**

CC[C@]1(S(N)(=O)=O)NO[C@@H](Cl)[C@H]1P(C)C:

conformer: shape | energy above the lowest (kJ/mol)
- 1: C1-C2-C3-S4 55°; C2-C3-S4-N5 175°; C3-S4-N5-H21 60°; C10-C12-P13-C14 -154° | 0.0
- 2: C1-C2-C3-S4 -67°; C2-C3-S4-N5 -47°; C3-S4-N5-H21 71°; C10-C12-P13-C14 -153°; hydrogen bond N8-H···O6 2.22 Å | 16.5
- 3: C1-C2-C3-S4 170°; C2-C3-S4-N5 -68°; C3-S4-N5-H21 129°; C10-C12-P13-C14 -157° | 28.5
- 4: C1-C2-C3-S4 179°; C2-C3-S4-N5 173°; C3-S4-N5-H21 -71°; C10-C12-P13-C14 81°; hydrogen bond N8-H···O6 2.27 Å | 31.7
- 5: C1-C2-C3-S4 -175°; C2-C3-S4-N5 -61°; C3-S4-N5-H21 -94°; C10-C12-P13-C14 -68° | 36.0

CC[C@]1(SC)C[C@H](C(=O)N(C)c2ncnc(C)n2)CN1:

- 1: C1-C2-C3-S4 57°; C2-C3-S4-C5 61°; C6-C7-C8-O9 -76°; C7-C8-N10-C11 160°; C8-N10-C12-N13 -14° | 0.0
- 2: C1-C2-C3-S4 -173°; C2-C3-S4-C5 69°; C6-C7-C8-O9 -34°; C7-C8-N10-C11 -163°; C8-N10-C12-N13 20° | 2.3
- 3: C1-C2-C3-S4 63°; C2-C3-S4-C5 66°; C6-C7-C8-O9 -102°; C7-C8-N10-C11 -172°; C8-N10-C12-N13 -157° | 3.8
- 4: C1-C2-C3-S4 59°; C2-C3-S4-C5 56°; C6-C7-C8-O9 -73°; C7-C8-N10-C11 160°; C8-N10-C12-N13 170° | 7.2
- 5: C1-C2-C3-S4 -59°; C2-C3-S4-C5 -179°; C6-C7-C8-O9 -74°; C7-C8-N10-C11 161°; C8-N10-C12-N13 -13° | 9.3

CC[C@]1(SC)C[C@@H](C(=O)N(C)c2ncnc(C)n2)CN1:

- 1: C1-C2-C3-S4 -63°; C2-C3-S4-C5 -68°; C6-C7-C8-O9 -26°; C7-C8-N10-C11 -154°; C8-N10-C12-N13 6° | 0.0
- 2: C1-C2-C3-S4 57°; C2-C3-S4-C5 53°; C6-C7-C8-O9 37°; C7-C8-N10-C11 160°; C8-N10-C12-N13 170° | 5.5
- 3: C1-C2-C3-S4 57°; C2-C3-S4-C5 52°; C6-C7-C8-O9 37°; C7-C8-N10-C11 160°; C8-N10-C12-N13 -12° | 6.1
- 4: C1-C2-C3-S4 -175°; C2-C3-S4-C5 67°; C6-C7-C8-O9 120°; C7-C8-N10-C11 158°; C8-N10-C12-N13 -11° | 8.3